Computed reaction enthalpies from bond strengths (gas phase, 298.15 K, bond dissociation enthalpies in kJ/mol, machine-learned potential, ±2 kJ/mol):

CCC(=O)OCC=O + hydrogen sulfide, S → CCS + O=CCOC=O; broken C-C in CCC(=O)OCC=O 399.7, S-H in hydrogen sulfide, S 380.5; formed C-S in CCS 310.7, C-H in O=CCOC=O 420.4; ΔH 780.2 - 731.1 = 49.1 kJ/mol